# Bond strengths, calculated (gas phase, 298.15 K, ±2 kJ/mol)

## O=Cn1ccc(=O)cc1

bond	radicals formed	bond dissociation enthalpy (kJ/mol)
C-H	O=Cn1c[c]c(=O)cc1 + hydrogen atom, [H]	485.9
C-H	O=Cn1[c]cc(=O)cc1 + hydrogen atom, [H]	471.2
C-H	O=[C]n1ccc(=O)cc1 + hydrogen atom, [H]	403.2
C-N	formyl radical, [CH]=O + O=C1C=C[N]C=C1	338.2

## C1NCC2CSCC2N1

bond	radicals formed	bond dissociation enthalpy (kJ/mol)
C-H	C1NC[C]2CSCC2N1 + hydrogen atom, [H]	410.7
N-H	C1[N]C2CSCC2CN1 + hydrogen atom, [H]	405.0
N-H	C1[N]CC2CSCC2N1 + hydrogen atom, [H]	403.9
C-H	[CH]1NCC2CSCC2N1 + hydrogen atom, [H]	391.7
C-H	[CH]1SCC2CNCNC12 + hydrogen atom, [H]	386.4
C-H	C1NCC2CSC[C]2N1 + hydrogen atom, [H]	386.3
C-H	[CH]1NCNC2CSCC12 + hydrogen atom, [H]	384.1
C-H	[CH]1SCC2NCNCC12 + hydrogen atom, [H]	378.4